Effects of one substituent, computed (isolated molecules)

**Length of the C-C bond**

substituent	molecule	length of the C-C bond (Å)
mercapto	COC(=O)CC(=S)S	1.517
ethynyl	C#CC(=S)CC(=O)OC	1.506
formyl	COC(=O)CC(=S)C=O	1.496
methoxycarbonyl	COC(=O)CC(=S)C(=O)OC	1.499
H	COC(=O)CC=S	1.495
cyclobutyl	COC(=O)CC(=S)C1CCC1	1.513

substituent	molecule	length of the C-C bond (Å)
H	COC(=N)Cc1ccco1	1.513
vinyl	C=CCOC(=N)Cc1ccco1	1.512
fluoro	N=C(Cc1ccco1)OCF	1.511
acetyl	CC(=O)COC(=N)Cc1ccco1	1.509
ethynyl	C#CCOC(=N)Cc1ccco1	1.512
dimethylamino	CN(C)COC(=N)Cc1ccco1	1.515
nitro	N=C(Cc1ccco1)OC[N+](=O)[O-]	1.506
propargyl	C#CCCOC(=N)Cc1ccco1	1.512

**Length of the C=O bond**

substituent	molecule	length of the C=O bond (Å)
mercapto	O=CN(CS)CCCl	1.215
4-fluorophenyl	O=CN(CCCl)Cc1ccc(F)cc1	1.217
acetoxy	CC(=O)OCN(C=O)CCCl	1.213
amino	NCN(C=O)CCCl	1.217
tert-butyl	CC(C)(C)CN(C=O)CCCl	1.218
dimethylamino	CN(C)CN(C=O)CCCl	1.217
formyl	O=CCN(C=O)CCCl	1.214
H	CN(C=O)CCCl	1.218
methoxymethyl	COCCN(C=O)CCCl	1.216
aminomethyl	NCCN(C=O)CCCl	1.216